## Conformers, calculated (gas phase, atoms numbered as in the SMILES, hydrogens last, ±0.1 kcal/mol)

### CC(=O)NC/C=N\CCl

conformer  shape                                                                     relative energy (kcal/mol)
1          C1-C2-N4-C5 179°; C2-N4-C5-C6 -77°; N4-C5-C6-N7 122°; C6-N7-C8-Cl9 71°    0.00
2          C1-C2-N4-C5 -177°; C2-N4-C5-C6 91°; N4-C5-C6-N7 105°; C6-N7-C8-Cl9 -67°   0.39
3          C1-C2-N4-C5 177°; C2-N4-C5-C6 -90°; N4-C5-C6-N7 -106°; C6-N7-C8-Cl9 68°   0.41
4          C1-C2-N4-C5 174°; C2-N4-C5-C6 -86°; N4-C5-C6-N7 -106°; C6-N7-C8-Cl9 68°   0.41
5          C1-C2-N4-C5 177°; C2-N4-C5-C6 -81°; N4-C5-C6-N7 -148°; C6-N7-C8-Cl9 -63°  1.21

### CC(=O)NC/C=N/CF

conformer  shape                                                                    relative energy (kcal/mol)
1          C1-C2-N4-C5 -179°; C2-N4-C5-C6 179°; N4-C5-C6-N7 0°; C6-N7-C8-F9 0°      0.00
2          C1-C2-N4-C5 -179°; C2-N4-C5-C6 178°; N4-C5-C6-N7 0°; C6-N7-C8-F9 0°      0.29
3          C1-C2-N4-C5 180°; C2-N4-C5-C6 -91°; N4-C5-C6-N7 -130°; C6-N7-C8-F9 -2°   2.44
4          C1-C2-N4-C5 177°; C2-N4-C5-C6 -175°; N4-C5-C6-N7 -1°; C6-N7-C8-F9 -130°  3.05
5          C1-C2-N4-C5 0°; C2-N4-C5-C6 -179°; N4-C5-C6-N7 0°; C6-N7-C8-F9 0°        3.73